Calculated geometry of N#CNS(=O)(=O)c1ccccc1[N+](=O)[O-], C7H5N3O4S (gas phase, Å, at the energy minimum):

Rotational constants (GHz): 0.767, 0.536, 0.421

20
C7H5N3O4S
N -0.59 1.88 -1.80
C -0.08 0.11 1.15
O -1.67 -0.26 -2.37
O -1.00 1.37 2.83
H -0.44 2.57 -1.08
C 1.01 -2.24 0.20
H 1.44 -3.16 -0.18
C 0.19 -1.48 -0.63
H -0.04 -1.80 -1.63
C 0.45 1.65 -2.62
H 1.89 -2.43 2.15
C -0.36 -0.29 -0.16
S -1.46 0.57 -1.25
N 1.34 1.44 -3.33
N -0.56 1.38 1.70
O -2.52 1.11 -0.48
C 0.70 -0.66 1.99
H 0.87 -0.32 3.00
C 1.26 -1.84 1.50
O -0.43 2.39 1.01